Conformers of N[C@H]1CN[C@H](OC(F)(F)F)C1, computed (gas phase, atoms numbered as in the SMILES, hydrogens last, ±0.4 kJ/mol):

conformer: shape | relative energy (kJ/mol)
1: H12-N1-C2-C3 -51°; N4-C5-O6-C7 149°; C5-O6-C7-F8 57° | 0.0
2: H12-N1-C2-C3 -174°; N4-C5-O6-C7 149°; C5-O6-C7-F8 177° | 1.4
3: H12-N1-C2-C3 67°; N4-C5-O6-C7 142°; C5-O6-C7-F8 176° | 3.4
4: H12-N1-C2-C3 64°; N4-C5-O6-C7 144°; C5-O6-C7-F8 -64° | 4.1
5: H12-N1-C2-C3 -173°; N4-C5-O6-C7 -32°; C5-O6-C7-F8 80° | 12.8